# Conformers (computed, isolated molecules, atoms numbered as in the SMILES, hydrogens last, from a machine-learned potential, ±0.1 kcal/mol)

## CC(=O)NCOCc1nncn1C(=O)[C@H](C#N)c1nnn[nH]1

conformer,shape,ΔE (kcal/mol)
1,C1-C2-N4-C5 174°; C2-N4-C5-O6 -80°; N4-C5-O6-C7 148°; C5-O6-C7-C8 175°; O6-C7-C8-N9 -119°; hydrogen bond N22-H···O3 1.93 Å,0.00
2,C1-C2-N4-C5 173°; C2-N4-C5-O6 -73°; N4-C5-O6-C7 162°; C5-O6-C7-C8 -63°; O6-C7-C8-N9 114°; hydrogen bond N22-H···O3 1.70 Å,0.80
3,C1-C2-N4-C5 -176°; C2-N4-C5-O6 75°; N4-C5-O6-C7 -157°; C5-O6-C7-C8 62°; O6-C7-C8-N9 -119°; hydrogen bond N22-H···O14 2.14 Å,1.25
4,C1-C2-N4-C5 174°; C2-N4-C5-O6 -76°; N4-C5-O6-C7 180°; C5-O6-C7-C8 -143°; O6-C7-C8-N9 -106°; hydrogen bond N22-H···O3 1.75 Å,2.84
5,C1-C2-N4-C5 -178°; C2-N4-C5-O6 -67°; N4-C5-O6-C7 -59°; C5-O6-C7-C8 80°; O6-C7-C8-N9 -124°; hydrogen bond N22-H···O14 2.14 Å,3.91

## O=C1N[C@H](S)[C@@H]1S

conformer,shape,ΔE (kcal/mol)
1,N3-C4-S5-H10 -63°; C4-C6-S7-H12 -134°,0.00
2,N3-C4-S5-H10 77°; C4-C6-S7-H12 -67°,0.92
3,N3-C4-S5-H10 180°; C4-C6-S7-H12 -53°,0.98
4,N3-C4-S5-H10 94°; C4-C6-S7-H12 -126°,1.38

## COc1ccc([C@H]2C(=O)OC[C@@H]2C#N)cc1

conformer,shape,ΔE (kcal/mol)
1,C1-O2-C3-C4 0°; C5-C6-C7-C8 147°,0.00
2,C1-O2-C3-C4 0°; C5-C6-C7-C8 -33°,0.10
3,C1-O2-C3-C4 2°; C5-C6-C7-C8 -126°,0.96
4,C1-O2-C3-C4 -179°; C5-C6-C7-C8 -127°,1.02
5,C1-O2-C3-C4 0°; C5-C6-C7-C8 -16°,1.31

## C=C[C@H]1CCNc2c(C(F)F)cc(CC3CCCCC3)cc21

conformer,shape,ΔE (kcal/mol)
1,C1-C2-C3-C4 -118°; C7-C8-C9-F10 64°; C12-C13-C14-C15 -105°; C13-C14-C15-C16 -175°; C14 on C15 equatorial,0.00
2,C1-C2-C3-C4 -118°; C7-C8-C9-F10 65°; C12-C13-C14-C15 -89°; C13-C14-C15-C16 63°; C14 on C15 equatorial,0.56
3,C1-C2-C3-C4 -102°; C7-C8-C9-F10 -66°; C12-C13-C14-C15 -104°; C13-C14-C15-C16 62°; C14 on C15 equatorial,2.17
4,C1-C2-C3-C4 116°; C7-C8-C9-F10 -176°; C12-C13-C14-C15 -76°; C13-C14-C15-C16 173°; C14 on C15 axial,2.29
5,C1-C2-C3-C4 115°; C7-C8-C9-F10 -176°; C12-C13-C14-C15 -107°; C13-C14-C15-C16 60°; C14 on C15 axial,2.35